# Bond dissociation enthalpy by substituent (computed, gas phase, 298.15 K, ±2 kJ/mol)

substituent	molecule	product	bond dissociation enthalpy (kJ/mol)
tert-butyl	CC(C)(C)c1ccc(C2CC2)[nH]1	CC(C)(C)c1[c]cc(C2CC2)[nH]1 + [H]	496.6
cyano	N#Cc1ccc(C2CC2)[nH]1	N#Cc1[c]cc(C2CC2)[nH]1 + [H]	503.4
benzyl	c1ccc(Cc2ccc(C3CC3)[nH]2)cc1	[c]1cc(C2CC2)[nH]c1Cc1ccccc1 + [H]	498.2
bromo	Brc1ccc(C2CC2)[nH]1	Brc1[c]cc(C2CC2)[nH]1 + [H]	503.7
acetoxy	CC(=O)Oc1ccc(C2CC2)[nH]1	CC(=O)Oc1[c]cc(C2CC2)[nH]1 + [H]	504.6
acetamido	CC(=O)Nc1ccc(C2CC2)[nH]1	CC(=O)Nc1[c]cc(C2CC2)[nH]1 + [H]	501.1
cyclopropyl	c1cc(C2CC2)[nH]c1C1CC1	[c]1cc(C2CC2)[nH]c1C1CC1 + [H]	498.3
H	c1c[nH]c(C2CC2)c1	[c]1c[nH]c(C2CC2)c1 + [H]	498.5